**Isomers of C8H14NOP, calculated (isolated molecules, 298.15 K, ±0.9 kJ/mol)**

isomer	relative enthalpy (kJ/mol)
C=C/C=C(/C(=O)CN)P(C)C	0
C=C/C=C(\C(=O)CN)P(C)C	2